**Isomers of C19H30N2O (computed, gas phase, 298.15 K, machine-learned potential, ±0.014 eV)**

isomer,relative enthalpy (eV)
C#C[C@@H]1CCCC[C@@]1(/N=N/[C@H]1CCC[C@@H]2CCCC[C@H]21)OC,0.286
C#C[C@@H]1CCCC[C@@]1(/N=N/[C@H]1CCC[C@H]2CCCC[C@@H]21)OC,0.000